Calculated acidities (gas phase, 298.15 K, from a machine-learned potential, ±2 kJ/mol)

OB(O)C1CSCS1:

ion formed       atom  deprotonation enthalpy (kJ/mol)
[O-]B(O)C1CSCS1  O     1458.7

C#Cc1ccc(CN)o1:

ion formed          atom  deprotonation enthalpy (kJ/mol)
[C-]#Cc1ccc(CN)o1   C     1535.2
C#Cc1ccc(C[NH-])o1  N     1627.2

C#Cc1nnc(C=C)s1:

ion formed          atom  deprotonation enthalpy (kJ/mol)
[C-]#Cc1nnc(C=C)s1  C     1492.0